Bond strengths of C#Cc1ccc([N+](=O)[O-])nn1, computed (isolated molecules, 298.15 K, machine-learned potential, ±0.5 kcal/mol)

| bond | radicals formed | bond dissociation enthalpy (kcal/mol) |
| --- | --- | --- |
| C-C | [C]#C + O=[N+]([O-])c1cc[c]nn1 | 135.1 |
| C-H | [C]#Cc1ccc([N+](=O)[O-])nn1 + hydrogen atom ([H]) | 134.4 |
| C-H | C#Cc1c[c]c([N+](=O)[O-])nn1 + hydrogen atom ([H]) | 114.1 |
| C-H | C#Cc1[c]cc([N+](=O)[O-])nn1 + hydrogen atom ([H]) | 113.4 |
| C-N | C#Cc1cc[c]nn1 + O=[N+][O-] | 64.6 |